## Vibrations (calculated, isolated molecules, harmonic)

### C=CC[C@H](O)CC(N)=O, C6H11NO2

Frequencies (harmonic, cm-1): 34, 69, 88, 106, 192, 200, 239, 342, 368, 409, 465, 478, 538, 612, 636, 650, 699, 849, 904, 924, 938, 954, 1017, 1031, 1075, 1096, 1117, 1155, 1222, 1261, 1277, 1288, 1326, 1346, 1396, 1419, 1458, 1460, 1468, 1492, 1630, 1694, 1746, 2982, 3039, 3041, 3090, 3095, 3137, 3145, 3234, 3610, 3719, 3754
Zero-point energy: 446 kJ/mol
Entropy at 298.15 K (vibrations below 60 cm^-1 counted as 60): 418.6 J/(mol K)
Rotational constants (GHz): 2.616, 0.933, 0.725

### N#CCCC(O)(O)c1ccc([N+](=O)[O-])cc1, C10H10N2O4

Frequencies (harmonic, cm-1): 30, 37, 56, 56, 108, 148, 170, 199, 258, 283, 290, 348, 363, 370, 376, 419, 446, 472, 495, 531, 541, 562, 585, 638, 690, 707, 750, 770, 828, 859, 865, 882, 922, 947, 980, 994, 1006, 1035, 1058, 1110, 1116, 1133, 1135, 1195, 1213, 1246, 1268, 1322, 1345, 1345, 1371, 1381, 1388, 1430, 1442, 1474, 1482, 1533, 1588, 1651, 1656, 2292, 3070, 3080, 3122, 3136, 3203, 3224, 3236, 3239, 3772, 3810
Zero-point energy: 515 kJ/mol
Entropy at 298.15 K (vibrations below 60 cm^-1 counted as 60): 505.9 J/(mol K)
Rotational constants (GHz): 1.800, 0.222, 0.211

### N#Cc1cnc2ccc(/N=C\N3CC(CO)C3)cc2c1, C15H14N4O

Frequencies (harmonic, cm-1): 22, 29, 39, 51, 92, 118, 129, 136, 165, 213, 220, 248, 260, 282, 314, 345, 384, 394, 401, 460, 474, 488, 525, 551, 571, 605, 624, 641, 665, 680, 750, 769, 782, 793, 835, 865, 886, 889, 920, 934, 945, 948, 976, 982, 995, 1003, 1006, 1087, 1114, 1139, 1142, 1160, 1162, 1174, 1174, 1187, 1211, 1244, 1250, 1258, 1285, 1300, 1311, 1320, 1361, 1364, 1375, 1404, 1406, 1428, 1455, 1464, 1469, 1501, 1519, 1524, 1533, 1600, 1639, 1658, 1693, 2278, 3006, 3047, 3054, 3059, 3097, 3113, 3119, 3127, 3175, 3177, 3191, 3194, 3211, 3865
Zero-point energy: 706 kJ/mol
Entropy at 298.15 K (vibrations below 60 cm^-1 counted as 60): 557.9 J/(mol K)
Rotational constants (GHz): 0.610, 0.174, 0.161

### C[C@H]1C[C@@H](N(N)C(=O)O)[C@H]2C[C@@H](CC[C@@H]3CCCCS3)CO[C@H]21, C17H30N2O3S

Frequencies (harmonic, cm-1): 12, 25, 30, 39, 50, 71, 84, 101, 118, 137, 157, 179, 181, 186, 204, 209, 222, 233, 245, 280, 302, 323, 349, 361, 377, 395, 398, 425, 430, 449, 468, 496, 517, 534, 541, 562, 603, 657, 682, 697, 716, 724, 765, 785, 802, 824, 844, 849, 874, 896, 896, 917, 930, 935, 950, 958, 977, 986, 1006, 1023, 1029, 1041, 1053, 1066, 1076, 1087, 1092, 1106, 1112, 1122, 1124, 1142, 1150, 1162, 1171, 1173, 1196, 1203, 1217, 1227, 1234, 1251, 1271, 1276, 1280, 1292, 1294, 1307, 1315, 1325, 1327, 1336, 1341, 1348, 1354, 1359, 1360, 1368, 1373, 1381, 1385, 1392, 1393, 1396, 1400, 1406, 1415, 1417, 1420, 1471, 1472, 1479, 1486, 1488, 1497, 1498, 1500, 1501, 1507, 1509, 1510, 1702, 1783, 2982, 2989, 3004, 3007, 3011, 3013, 3016, 3021, 3023, 3028, 3033, 3034, 3040, 3050, 3054, 3063, 3070, 3073, 3076, 3081, 3082, 3088, 3091, 3104, 3109, 3121, 3134, 3468, 3541, 3810
Zero-point energy: 1233 kJ/mol
Entropy at 298.15 K (vibrations below 60 cm^-1 counted as 60): 671.7 J/(mol K)
Rotational constants (GHz): 0.395, 0.094, 0.081